Vibrations (calculated, isolated molecules, harmonic)

COC/C=C\[C@@H]1C[C@@H]1c1ccc(C#N)cc1, C14H15NO:

Harmonic vibrations (cm^-1): 17, 23, 27, 45, 95, 109, 130, 179, 186, 218, 240, 280, 322, 353, 402, 408, 428, 470, 499, 548, 555, 585, 608, 656, 665, 744, 783, 799, 833, 851, 856, 862, 920, 945, 977, 982, 992, 1005, 1011, 1033, 1042, 1074, 1090, 1127, 1129, 1144, 1183, 1188, 1192, 1200, 1221, 1224, 1248, 1284, 1309, 1318, 1333, 1346, 1389, 1405, 1436, 1464, 1477, 1496, 1497, 1504, 1518, 1550, 1606, 1660, 1709, 2280, 2993, 3018, 3058, 3093, 3140, 3141, 3142, 3152, 3167, 3187, 3191, 3193, 3210, 3211, 3235
Zero-point energy: 672 kJ/mol
Entropy at 298.15 K (vibrations below 60 cm^-1 counted as 60): 523.4 J/(mol K)
Rotational constants (GHz): 1.183, 0.215, 0.195

COC/C=C/[C@@H]1C[C@H]1c1ccc(F)cc1, C13H15FO:

Harmonic vibrations (cm^-1): 14, 29, 42, 65, 94, 124, 146, 173, 213, 228, 302, 331, 374, 387, 413, 423, 425, 490, 507, 545, 559, 644, 702, 741, 817, 831, 836, 854, 871, 915, 944, 949, 961, 969, 980, 990, 1003, 1035, 1069, 1094, 1108, 1110, 1120, 1151, 1174, 1185, 1200, 1209, 1227, 1248, 1264, 1271, 1311, 1312, 1321, 1326, 1361, 1397, 1432, 1444, 1476, 1494, 1498, 1500, 1518, 1556, 1639, 1659, 1720, 2990, 2997, 3059, 3089, 3119, 3139, 3142, 3143, 3149, 3165, 3182, 3188, 3214, 3216, 3234
Zero-point energy: 654 kJ/mol
Entropy at 298.15 K (vibrations below 60 cm^-1 counted as 60): 509.6 J/(mol K)
Rotational constants (GHz): 1.311, 0.211, 0.188

COC/C=C\[C@@H]1C[C@@H]1c1ccc(F)cc1, C13H15FO:

Harmonic vibrations (cm^-1): 18, 26, 32, 58, 110, 143, 152, 200, 212, 259, 301, 348, 368, 402, 420, 424, 485, 488, 536, 566, 627, 650, 690, 741, 775, 829, 832, 837, 852, 861, 922, 944, 958, 978, 984, 1004, 1011, 1032, 1037, 1073, 1088, 1113, 1129, 1145, 1175, 1186, 1189, 1192, 1223, 1249, 1264, 1284, 1314, 1318, 1322, 1345, 1390, 1405, 1439, 1464, 1476, 1495, 1496, 1503, 1518, 1556, 1640, 1660, 1708, 2990, 3020, 3052, 3095, 3138, 3142, 3143, 3149, 3167, 3181, 3189, 3195, 3214, 3216, 3235
Zero-point energy: 656 kJ/mol
Entropy at 298.15 K (vibrations below 60 cm^-1 counted as 60): 502.1 J/(mol K)
Rotational constants (GHz): 0.972, 0.308, 0.259

COc1ccc([C@@H]2C[C@@H]2/C=C\C(F)(F)F)cc1, C13H13F3O:

Harmonic vibrations (cm^-1): 18, 25, 33, 54, 89, 103, 144, 157, 215, 251, 281, 293, 303, 352, 360, 423, 452, 477, 499, 516, 528, 563, 586, 637, 651, 693, 721, 737, 759, 814, 819, 828, 850, 853, 892, 921, 953, 981, 995, 999, 1030, 1065, 1076, 1084, 1125, 1128, 1132, 1169, 1183, 1191, 1196, 1213, 1218, 1250, 1271, 1284, 1296, 1334, 1341, 1369, 1405, 1447, 1472, 1480, 1498, 1507, 1518, 1558, 1626, 1666, 1709, 3021, 3089, 3145, 3150, 3159, 3165, 3178, 3181, 3206, 3206, 3220, 3220, 3239
Zero-point energy: 615 kJ/mol
Entropy at 298.15 K (vibrations below 60 cm^-1 counted as 60): 528.3 J/(mol K)
Rotational constants (GHz): 1.052, 0.187, 0.173